**Bond lengths and angles (calculated, isolated molecules, atoms numbered as in the SMILES, hydrogens last)**

CP(C)[C@@H]1[C@@H]2[C@H](C(F)F)CS[C@@]21Br:

bond: length (Å)
C1-P2: 1.838
P2-C3: 1.833
P2-C4: 1.830
C4-C5: 1.531
C5-C6: 1.512
C6-C7: 1.508
C7-F8: 1.360
C7-F9: 1.360
C6-C10: 1.537
C10-S11: 1.818
S11-C12: 1.788
C12-Br13: 1.910
C12-C4: 1.501
C12-C5: 1.489

angle: value (degrees)
C1-P2-C3: 99.8
C1-P2-C4: 97.5
C3-P2-C4: 97.6
P2-C4-C5: 126.5
P2-C4-C12: 121.9
C5-C4-C12: 58.8
C4-C5-C6: 123.0
C4-C5-C12: 59.6
C6-C5-C12: 111.7
C5-C6-C7: 112.5
C5-C6-C10: 109.6
C7-C6-C10: 110.4
C6-C7-F8: 109.8
C6-C7-F9: 110.1

CP(C)[C@@H]1[C@@H]2[C@@H](CCC[C@]2(C=O)P(C)C)NN1CCC(N)=O:

bond: length (Å)
C1-P2: 1.839
P2-C3: 1.837
P2-C4: 1.863
C4-C5: 1.538
C5-C6: 1.533
C6-C7: 1.516
C7-C8: 1.533
C8-C9: 1.537
C9-C10: 1.536
C10-C11: 1.505
C11=O12: 1.211
C10-P13: 1.889
P13-C14: 1.834
P13-C15: 1.844
C6-N16: 1.473
N16-N17: 1.462
N17-C18: 1.468
C18-C19: 1.523
C19-C20: 1.519
C20-N21: 1.358
C20=O22: 1.218
N17-C4: 1.483
C10-C5: 1.553

angle: value (degrees)
C1-P2-C3: 98.1
C1-P2-C4: 102.0
C3-P2-C4: 98.4
P2-C4-C5: 111.3
P2-C4-N17: 105.0
C5-C4-N17: 107.0
C4-C5-C6: 100.2
C4-C5-C10: 120.1
C6-C5-C10: 111.3
C5-C6-C7: 113.7
C5-C6-N16: 103.5
C7-C6-N16: 110.8
C6-C7-C8: 112.1
C7-C8-C9: 112.9